**Calculated deprotonation enthalpies of C#Cc1ccc2ccc(C)nc2c1 (isolated molecules, 298.15 K, ±0.6 kcal/mol)**

{"ion_formed": "[C-]#Cc1ccc2ccc(C)nc2c1", "atom": "C", "deprotonation_enthalpy_kcal_per_mol": 367.9}